**Tautomeric equilibria (computed, isolated molecules, 298.15 K, ±3 kJ/mol)**

| tautomer A | tautomer B | ΔH (A to B) (kJ/mol) | ΔG (A to B) (kJ/mol) |
| --- | --- | --- | --- |
| CNCC(=O)CC(=O)c1nncn1CCO | CN=CC(=O)CC(=O)C1NN=CN1CCO | 114 | 109 |
| CNCC(=O)CC(=O)c1nncn1CCO | CNC=C(O)CC(=O)c1nncn1CCO | 27 | 25 |
| CNCC(=O)CC(=O)c1nncn1CCO | CN=CC(O)=CC(=O)C1NN=CN1CCO | 116 | 110 |
| CNCC(=O)CC(=O)c1nncn1CCO | CN=CC(=O)CC(O)=C1NN=CN1CCO | 127 | 124 |